# Conformers, computed (isolated molecules, atoms numbered as in the SMILES, hydrogens last, machine-learned potential, ±0.4 kJ/mol)

## C=C[C@@H](CC(=O)O)OC#N

conformer	shape	energy above the lowest (kJ/mol)
1	C1-C2-C3-C4 133°; C2-C3-C4-C5 -172°; C3-C4-C5-O6 24°; C4-C5-O7-H17 -178°; C2-C3-O8-C9 68°	0.00
2	C1-C2-C3-C4 123°; C2-C3-C4-C5 -75°; C3-C4-C5-O6 -21°; C4-C5-O7-H17 177°; C2-C3-O8-C9 64°	1.28
3	C1-C2-C3-C4 -117°; C2-C3-C4-C5 -70°; C3-C4-C5-O6 -9°; C4-C5-O7-H17 178°; C2-C3-O8-C9 171°	2.55
4	C1-C2-C3-C4 133°; C2-C3-C4-C5 177°; C3-C4-C5-O6 -136°; C4-C5-O7-H17 180°; C2-C3-O8-C9 69°	2.60
5	C1-C2-C3-C4 -4°; C2-C3-C4-C5 -73°; C3-C4-C5-O6 -30°; C4-C5-O7-H17 177°; C2-C3-O8-C9 -64°	4.69

## C=C[C@@H](CC(C)=O)OC#N

conformer	shape	energy above the lowest (kJ/mol)
1	C1-C2-C3-C4 133°; C2-C3-C4-C5 -171°; C3-C4-C5-C6 -157°; C2-C3-O8-C9 67°	0.00
2	C1-C2-C3-C4 112°; C2-C3-C4-C5 -76°; C3-C4-C5-C6 162°; C2-C3-O8-C9 -64°	0.84
3	C1-C2-C3-C4 121°; C2-C3-C4-C5 -77°; C3-C4-C5-C6 164°; C2-C3-O8-C9 64°	1.00
4	C1-C2-C3-C4 109°; C2-C3-C4-C5 -76°; C3-C4-C5-C6 161°; C2-C3-O8-C9 176°	1.51
5	C1-C2-C3-C4 -3°; C2-C3-C4-C5 -172°; C3-C4-C5-C6 -152°; C2-C3-O8-C9 -69°	2.33

## C=C[C@@H](CN)OC#N

conformer	shape	energy above the lowest (kJ/mol)
1	C1-C2-C3-C4 122°; C2-C3-C4-N5 -177°; C3-C4-N5-H15 -67°; C2-C3-O6-C7 -63°	0.00
2	C1-C2-C3-C4 123°; C2-C3-C4-N5 -68°; C3-C4-N5-H15 70°; C2-C3-O6-C7 64°	1.02
3	C1-C2-C3-C4 -114°; C2-C3-C4-N5 60°; C3-C4-N5-H15 -52°; C2-C3-O6-C7 174°	1.38
4	C1-C2-C3-C4 128°; C2-C3-C4-N5 58°; C3-C4-N5-H15 55°; C2-C3-O6-C7 64°	1.49
5	C1-C2-C3-C4 124°; C2-C3-C4-N5 57°; C3-C4-N5-H15 -170°; C2-C3-O6-C7 173°	2.05

## C=C[C@@H](Cl)OC#N

conformer	shape	energy above the lowest (kJ/mol)
1	C1-C2-C3-Cl4 122°; C2-C3-O5-C6 -56°	0.00
2	C1-C2-C3-Cl4 118°; C2-C3-O5-C6 172°	0.23
3	C1-C2-C3-Cl4 -1°; C2-C3-O5-C6 -57°	1.78
4	C1-C2-C3-Cl4 -124°; C2-C3-O5-C6 168°	1.96
5	C1-C2-C3-Cl4 10°; C2-C3-O5-C6 167°	3.05

## C=C[C@@H](OC#N)C(F)F

conformer	shape	energy above the lowest (kJ/mol)
1	C1-C2-C3-O4 113°; C2-C3-O4-C5 -65°; C2-C3-C7-F8 68°	0.00
2	C1-C2-C3-O4 124°; C2-C3-O4-C5 -167°; C2-C3-C7-F8 -50°	3.19
3	C1-C2-C3-O4 115°; C2-C3-O4-C5 36°; C2-C3-C7-F8 -53°	5.27
4	C1-C2-C3-O4 126°; C2-C3-O4-C5 -145°; C2-C3-C7-F8 -176°	7.24
5	C1-C2-C3-O4 -126°; C2-C3-O4-C5 -143°; C2-C3-C7-F8 -175°	10.14

## C=C[C@@H](OC#N)P(C)C

conformer	shape	energy above the lowest (kJ/mol)
1	C1-C2-C3-O4 -4°; C2-C3-O4-C5 -137°; C2-C3-P7-C8 -172°	0.00
2	C1-C2-C3-O4 114°; C2-C3-O4-C5 -69°; C2-C3-P7-C8 -171°	0.79
3	C1-C2-C3-O4 130°; C2-C3-O4-C5 68°; C2-C3-P7-C8 73°	4.10
4	C1-C2-C3-O4 131°; C2-C3-O4-C5 -63°; C2-C3-P7-C8 62°	4.88
5	C1-C2-C3-O4 137°; C2-C3-O4-C5 -164°; C2-C3-P7-C8 -34°	6.50